**Bonds broken and formed (computed, gas phase, 298.15 K, bond dissociation enthalpies in kJ/mol, from a machine-learned potential, ±2 kJ/mol)**

CCC1CCN(C(=O)O)CC1 + C → CC(=O)O + CCC1CCNCC1; broken C-N in CCC1CCN(C(=O)O)CC1 409, C-H in C 438; formed C-C in CC(=O)O 392, N-H in CCC1CCNCC1 398; ΔH 847 - 790 = 57 kJ/mol